Geometry, calculated (isolated molecules, Å, at the energy minimum):

O=Cc1nc(C(F)(F)F)cs1, C5H2F3NOS

Rotational constants (GHz): 2.262, 0.555, 0.483

13
O=Cc1nc(C(F)(F)F)cs1
O 2.115 -0.215 3.123
C 2.075 -0.245 1.916
C 0.818 -0.089 1.159
N 0.767 -0.116 -0.145
C -0.519 0.059 -0.555
C -0.816 0.063 -2.022
F -2.121 0.262 -2.235
F -0.149 1.028 -2.654
F -0.484 -1.094 -2.593
C -1.449 0.218 0.434
S -0.691 0.149 1.957
H 2.965 -0.390 1.288
H -2.508 0.370 0.326

O=Cc1nc(C2CC2)cs1, C7H7NOS

Rotational constants (GHz): 2.578, 0.724, 0.591

17
O=Cc1nc(C2CC2)cs1
O -4.141 -0.705 1.279
C -2.939 -0.676 1.407
C -2.022 -0.247 0.340
N -0.723 -0.223 0.496
C -0.108 0.213 -0.646
C 1.359 0.326 -0.700
C 2.105 0.739 0.545
C 2.199 -0.672 0.057
C -0.972 0.517 -1.669
S -2.591 0.257 -1.200
H -2.432 -0.969 2.339
H 1.748 0.678 -1.644
H 1.503 0.917 1.423
H 2.959 1.386 0.418
H 3.118 -0.995 -0.406
H 1.661 -1.423 0.614
H -0.723 0.876 -2.653

O=Cc1nc(Cl)cs1, C4H2ClNOS

Rotational constants (GHz): 3.854, 0.866, 0.707

10
O=Cc1nc(Cl)cs1
O -0.604 2.255 1.932
C 0.257 1.501 1.546
C 0.024 0.500 0.491
N 0.959 -0.314 0.068
C 0.451 -1.115 -0.900
Cl 1.455 -2.286 -1.642
C -0.865 -0.922 -1.222
S -1.510 0.331 -0.265
H 1.279 1.499 1.951
H -1.447 -1.448 -1.957

O=[N+]([O-])c1csc(-c2ccccc2)n1, C9H6N2O2S

Rotational constants (GHz): 1.552, 0.344, 0.281

20
O=[N+]([O-])c1csc(-c2ccccc2)n1
O -2.386 3.492 -0.925
N -2.787 2.532 -1.554
O -3.731 2.530 -2.337
C -2.098 1.260 -1.378
C -2.465 0.135 -2.050
S -1.428 -1.129 -1.576
C -0.585 -0.038 -0.512
C 0.547 -0.465 0.313
C 1.014 -1.780 0.284
C 2.088 -2.157 1.078
C 2.703 -1.225 1.907
C 2.241 0.088 1.937
C 1.168 0.470 1.145
N -1.056 1.180 -0.521
H -3.262 0.019 -2.762
H 0.543 -2.513 -0.359
H 2.443 -3.177 1.050
H 3.538 -1.520 2.526
H 2.718 0.815 2.578
H 0.797 1.485 1.157

O=[N+]([O-])c1csc(Cc2ccccc2)n1, C10H8N2O2S

Rotational constants (GHz): 1.127, 0.295, 0.259

23
O=[N+]([O-])c1csc(Cc2ccccc2)n1
O -3.895 2.155 -0.660
N -3.976 1.388 0.280
O -4.816 1.432 1.171
C -2.993 0.318 0.377
C -2.988 -0.574 1.404
S -1.692 -1.653 1.159
C -1.272 -0.817 -0.302
C -0.073 -1.201 -1.110
C 1.178 -0.513 -0.610
C 2.239 -1.252 -0.096
C 3.385 -0.613 0.369
C 3.475 0.772 0.322
C 2.416 1.517 -0.191
C 1.272 0.878 -0.653
N -2.043 0.194 -0.584
H -3.665 -0.629 2.236
H 0.064 -2.281 -1.082
H -0.278 -0.913 -2.141
H 2.172 -2.332 -0.061
H 4.203 -1.197 0.765
H 4.363 1.271 0.682
H 2.481 2.595 -0.231
H 0.445 1.456 -1.043

O=[N+]([O-])c1csc(S)n1, C3H2N2O2S2

Rotational constants (GHz): 2.593, 0.764, 0.590

11
O=[N+]([O-])c1csc(S)n1
O -1.528 -2.207 -0.188
N -1.072 -1.416 -0.991
O -1.227 -1.453 -2.206
C -0.263 -0.316 -0.484
C 0.303 0.608 -1.302
S 1.166 1.723 -0.335
C 0.682 0.840 1.081
S 1.196 1.374 2.661
N -0.061 -0.202 0.856
H 0.247 0.671 -2.373
H 0.556 0.376 3.282